## Tautomers, calculated (gas phase, 298.15 K, machine-learned potential, ±0.6 kcal/mol)

| tautomer A | tautomer B | ΔH (A to B) (kcal/mol) | ΔG (A to B) (kcal/mol) |
| --- | --- | --- | --- |
| COC(=O)N1CC(=C(O)O)CC1=O | COC(=O)N1CC(C(=O)O)CC1=O | -24.2 | -23.4 |
| COC(=O)N1CC(=C(O)O)C=C1O | COC(=O)N1CC(C(=O)O)CC1=O | -35.6 | -34.6 |
| COC(=O)N1CC(C(=O)O)C=C1O | COC(=O)N1CC(C(=O)O)CC1=O | -14.0 | -14.3 |
| COC(=O)N1CC(C(C)(C)C)C=C1O | COC(=O)N1CC(C(C)(C)C)CC1=O | -14.5 | -15.0 |
| COC(=O)N1CC(C(=N)O)CC1=O | COC(=O)N1CC(C(N)=O)CC1=O | -12.1 | -12.7 |
| COC(=O)N1CC(=C(N)O)C=C1O | COC(=O)N1CC(C(N)=O)CC1=O | -33.3 | -33.8 |
| COC(=O)N1CC(C(N)=O)C=C1O | COC(=O)N1CC(C(N)=O)CC1=O | -13.7 | -14.4 |
| COC(=O)N1CC(=C(N)O)CC1=O | COC(=O)N1CC(C(N)=O)CC1=O | -22.4 | -22.2 |
| COC(=O)N1CC(=CO)CC1=O | COC(=O)N1CC(C=O)CC1=O | -7.5 | -7.4 |
| COC(=O)N1CC(C=O)C=C1O | COC(=O)N1CC(C=O)CC1=O | -13.6 | -13.9 |
| COC(=O)N1CC(=CO)C=C1O | COC(=O)N1CC(C=O)CC1=O | -17.2 | -17.2 |